Tautomeric equilibria (calculated, isolated molecules, 298.15 K, from a machine-learned potential, ±1.5 kJ/mol)

tautomer A: tautomer B | ΔH (A to B) (kJ/mol) | ΔG (A to B) (kJ/mol)
- NC(O)C(=O)NCF: NC(=O)C(O)NCF | -2 | -1
- NC(O)C(=O)NCF: N=C(O)C(O)NCF | 54 | 55
- NC(O)C(=O)NCF: NC(O)C(O)=NCF | 56 | 57
- NC(O)C(=O)NCF: NC(O)=C(O)NCF | 104 | 103
- NC(O)C(=O)NCS: NC(O)C(O)=NCS | 57 | 58
- NC(O)C(=O)NCS: NC(=O)C(O)NCS | 8 | 9
- NC(O)C(=O)NCS: NC(O)=C(O)NCS | 117 | 114
- NC(O)C(=O)NCS: N=C(O)C(O)NCS | 63 | 64